Bond dissociation enthalpies, calculated (isolated molecules, 298.15 K, from a machine-learned potential, ±3 kJ/mol)

**C=C(C=CC1CCC1)C(=O)OC**

| bond | radicals formed | bond dissociation enthalpy (kJ/mol) |
| --- | --- | --- |
| C-C | C=[C]C(=O)OC + [CH]=CC1CCC1 | 481.8 |
| C-C | [CH]=CC(=C)C(=O)OC + [CH]1CCC1 | 428.8 |
| C-C | C=[C]C=CC1CCC1 + CO[C]=O | 393.3 |
| C-O | C=C([C]=O)C=CC1CCC1 + methoxy radical (C[O]) | 415.0 |
| C-O | C=C(C=CC1CCC1)C([O])=O + methyl radical ([CH3]) | 360.3 |
| C-H | [CH]=C(C=CC1CCC1)C(=O)OC + hydrogen atom ([H]) | 468.7 |
| C-H | C=C([C]=CC1CCC1)C(=O)OC + hydrogen atom ([H]) | 421.9 |
| C-H | C=C(C=[C]C1CCC1)C(=O)OC + hydrogen atom ([H]) | 453.0 |
| C-H | C=C(C=C[C]1CCC1)C(=O)OC + hydrogen atom ([H]) | 333.0 |
| C-H | C=C(C=CC1[CH]CC1)C(=O)OC + hydrogen atom ([H]) | 421.0 |
| C-H | C=C(C=CC1C[CH]C1)C(=O)OC + hydrogen atom ([H]) | 419.9 |
| C-H | [CH2]OC(=O)C(=C)C=CC1CCC1 + hydrogen atom ([H]) | 415.8 |

**C=C(C=CC1CCC1)c1ccc(C(F)(F)F)cc1**

| bond | radicals formed | bond dissociation enthalpy (kJ/mol) |
| --- | --- | --- |
| C-C | C=[C]c1ccc(C(F)(F)F)cc1 + [CH]=CC1CCC1 | 450.7 |
| C-C | [CH]=CC(=C)c1ccc(C(F)(F)F)cc1 + [CH]1CCC1 | 432.1 |
| C-C | C=[C]C=CC1CCC1 + FC(F)(F)c1cc[c]cc1 | 447.9 |
| C-C | C=C(C=CC1CCC1)c1cc[c]cc1 + F[C](F)F | 463.9 |
| C-F | C=C(C=CC1CCC1)c1ccc([C](F)F)cc1 + fluorine atom ([F]) | 497.7 |
| C-H | [CH]=C(C=CC1CCC1)c1ccc(C(F)(F)F)cc1 + hydrogen atom ([H]) | 474.0 |
| C-H | C=C([C]=CC1CCC1)c1ccc(C(F)(F)F)cc1 + hydrogen atom ([H]) | 427.0 |
| C-H | C=C(C=[C]C1CCC1)c1ccc(C(F)(F)F)cc1 + hydrogen atom ([H]) | 451.5 |
| C-H | C=C(C=C[C]1CCC1)c1ccc(C(F)(F)F)cc1 + hydrogen atom ([H]) | 334.6 |
| C-H | C=C(C=CC1[CH]CC1)c1ccc(C(F)(F)F)cc1 + hydrogen atom ([H]) | 421.3 |
| C-H | C=C(C=CC1C[CH]C1)c1ccc(C(F)(F)F)cc1 + hydrogen atom ([H]) | 420.0 |
| C-H | C=C(C=CC1CCC1)c1[c]cc(C(F)(F)F)cc1 + hydrogen atom ([H]) | 475.8 |
| C-H | C=C(C=CC1CCC1)c1c[c]c(C(F)(F)F)cc1 + hydrogen atom ([H]) | 476.6 |